A distorted molecule: calculated positions (Å), displacements from the relaxed shape (Å), forces (eV/Å, ±0.009) and work on the way back, half of force times distance (eV); atoms in the order of the SMILES, hydrogens last

**C=C[C@@H](C#CC)S/C=C\OC(F)(F)F**

C1: at (1.476, -2.410, 1.409); moved by (-0.020, 0.006, -0.060); force (-0.102, -1.789, 1.110); work (0.038)
C2: at (1.026, -1.407, 2.127); moved by (-0.007, -0.041, -0.016); force (-0.241, 2.838, 0.130); work (0.058)
C3: at (1.113, 0.087, 1.673); moved by (-0.010, 0.029, 0.000); force (-0.404, -1.826, -0.577); work (0.024)
C4: at (1.876, 0.220, 0.439); moved by (0.001, -0.019, -0.001); force (-0.774, 0.244, 0.967); work (0.003)
C5: at (2.455, 0.383, -0.594); moved by (-0.016, 0.005, 0.006); force (0.565, 0.070, -0.572); work (0.006)
C6: at (3.195, 0.564, -1.821); moved by (0.002, -0.001, 0.033); force (-0.186, 0.076, -1.753); work (0.029)
S7: at (-0.590, 0.789, 1.553); moved by (-0.030, 0.000, 0.012); force (0.195, -0.163, -0.211); work (0.004)
C8: at (-1.210, -0.216, 0.250); moved by (-0.021, 0.001, -0.017); force (0.832, 0.471, 1.102); work (0.018)
C9: at (-2.327, 0.048, -0.378); moved by (-0.007, 0.005, 0.003); force (-1.304, -0.081, -1.001); work (-0.003)
O10: at (-3.081, 1.174, -0.004); moved by (-0.012, 0.018, 0.016); force (-0.180, -0.692, -0.333); work (0.008)
C11: at (-3.876, 1.651, -0.988); moved by (-0.015, -0.007, -0.003); force (-0.034, 0.065, 0.312); work (0.000)
F12: at (-3.154, 2.007, -2.036); moved by (0.015, -0.035, 0.022); force (0.062, 0.268, -0.463); work (0.009)
F13: at (-4.512, 2.708, -0.508); moved by (-0.019, 0.005, -0.016); force (0.046, -0.242, -0.168); work (0.000)
F14: at (-4.788, 0.769, -1.436); moved by (-0.020, -0.003, -0.030); force (0.295, 0.184, 0.379); work (0.009)
H15: at (1.363, -3.408, 1.872); moved by (-0.021, 0.009, 0.011); force (0.173, 0.493, -0.679); work (0.003)
H16: at (2.007, -2.300, 0.492); moved by (0.004, -0.008, -0.031); force (0.127, 0.096, -0.475); work (-0.007)
H17: at (0.534, -1.478, 3.091); moved by (0.009, 0.018, 0.000); force (0.029, -0.453, -0.122); work (0.004)
H18: at (1.565, 0.677, 2.440); moved by (0.000, 0.010, -0.025); force (0.261, 0.365, 0.638); work (0.006)
H19: at (3.865, 1.438, -1.805); moved by (0.011, 0.011, -0.015); force (-0.308, -0.382, 0.153); work (0.005)
H20: at (2.482, 0.707, -2.686); moved by (-0.013, -0.023, -0.012); force (0.694, -0.045, 0.917); work (0.009)
H21: at (3.786, -0.328, -2.083); moved by (-0.008, -0.017, 0.004); force (-0.141, 0.343, 0.267); work (0.002)
H22: at (-0.657, -1.102, 0.038); moved by (-0.015, 0.015, 0.016); force (0.212, -0.447, -0.230); work (0.007)
H23: at (-2.741, -0.603, -1.168); moved by (-0.004, -0.013, -0.020); force (0.183, 0.608, 0.610); work (0.010)

Sum of the work: 0.244 eV. Energy above the relaxed shape: 0.249 eV